Computed tautomers (isolated molecules, 298.15 K, ±1.7 kJ/mol):

tautomer A: tautomer B; ΔH (A to B) (kJ/mol); ΔG (A to B) (kJ/mol); B at equilibrium (%)
- BrCCOc1cnn[nH]1: BrCCOc1c[nH]nn1; -12.3; -10.5; 99
- BrCCOc1cn[nH]n1: BrCCOc1c[nH]nn1; 16.2; 16.5; <1
- BrCCc1nnn[nH]1: BrCCc1nn[nH]n1; -1.0; -3.3; 79